Heats of reaction, computed (isolated molecules, 298.15 K, ±1.8 to 4 kJ/mol)

reaction	reaction enthalpy (kJ/mol)
CC(C)c1cccc(C#N)c1C=O + chlorine, ClCl ⇌ CC(CCl)c1cccc(C#N)c1C=O + hydrogen chloride, Cl	-122
CC(C)c1cccc(C#N)c1C=O + hydroxylamine, NO ⇌ CC(C)c1cccc(C#N)c1C=NO + water, O	-56
CCc1cc(C#N)[nH]n1 + chlorine, ClCl ⇌ CCc1n[nH]c(C#N)c1Cl + hydrogen chloride, Cl	-107
CCc1cc(C#N)[nH]n1 + chlorine, ClCl ⇌ N#Cc1cc(CCCl)n[nH]1 + hydrogen chloride, Cl	-119
COc1ccc(CN)[nH]1 + nitric acid, O[N+](=O)[O-] ⇌ COc1[nH]c(CN)cc1[N+](=O)[O-] + water, O	-123
COc1ccc(CN)[nH]1 + chlorine, ClCl ⇌ COc1cc(Cl)c(CN)[nH]1 + hydrogen chloride, Cl	-119
N#Cc1ccc(C=NC(=O)CCl)cc1 + water, O ⇌ NC(=O)c1ccc(C=NC(=O)CCl)cc1	-75
N#Cc1ccc(C=NC(=O)CCl)cc1 + chlorine, ClCl ⇌ N#Cc1ccc(C=NC(=O)CCl)cc1Cl + hydrogen chloride, Cl	-112
OCC(O)CS ⇌ OCC=CS + water, O	57
OCC(O)CS + chlorine, ClCl ⇌ OC(Cl)C(O)CS + hydrogen chloride, Cl	-138
CSC1CCCC(c2ccccc2)O1 + chlorine, ClCl ⇌ CSC1CCC(Cl)C(c2ccccc2)O1 + hydrogen chloride, Cl	-131
CSC1CCCC(c2ccccc2)O1 + nitric acid, O[N+](=O)[O-] ⇌ CSC1CCCC(c2ccc([N+](=O)[O-])cc2)O1 + water, O	-130
NCOC(=O)C(N)CO ⇌ C=C(N)C(=O)OCN + water, O	16
NCOC(=O)C(N)CO + methane, C ⇌ CC(N)C(=O)OCN + methanol, CO	30
C=CCSC=Cc1ccc(F)cc1 + 1,3-butadiene, C=CC=C ⇌ C=CCSC1CC=CCC1c1ccc(F)cc1	-153
C=CCSC=Cc1ccc(F)cc1 + hydrogen bromide, Br ⇌ Fc1ccc(C=CSCCCBr)cc1	-74
C#CCC=CB(O)O + methane, C ⇌ propyne, C#CC + CC=CB(O)O	2
C#CCC=CB(O)O + hydrogen bromide, Br ⇌ C#CCC(Br)CB(O)O	-75
[O-][N+]#CC1CO1 + chlorine, ClCl ⇌ [O-][N+]#CC1(Cl)CO1 + hydrogen chloride, Cl	-111
[O-][N+]#CC1CO1 + methane, C ⇌ C#[N+][O-] + methyloxirane, CC1CO1	6
CCCC(=O)C=CCC(C)(C)C + methanol, CO ⇌ CCCC(O)(C=CCC(C)(C)C)OC	-28
CCCC(=O)C=CCC(C)(C)C + chlorine, ClCl ⇌ CCC(Cl)C(=O)C=CCC(C)(C)C + hydrogen chloride, Cl	-120